Computed enthalpies of homolysis (gas phase, 298.15 K, machine-learned potential, ±0.02 eV)

O=CCNCCc1ccccc1:

bond: radicals formed, enthalpy of homolysis (eV)
C-C: [CH2]NCC=O + benzyl radical ([CH2]c1ccccc1), 3.034
C-H: O=C[CH]NCCc1ccccc1 + hydrogen atom ([H]), 3.138
C-C: formyl radical ([CH]=O) + [CH2]NCCc1ccccc1, 3.240
C-N: [CH2]C=O + [NH]CCc1ccccc1, 3.282
C-N: [NH]CC=O + [CH2]Cc1ccccc1, 3.624
C-H: O=[C]CNCCc1ccccc1 + hydrogen atom ([H]), 3.835
C-H: O=CCNC[CH]c1ccccc1 + hydrogen atom ([H]), 3.850
C-H: O=CCN[CH]Cc1ccccc1 + hydrogen atom ([H]), 3.953
N-H: O=CC[N]CCc1ccccc1 + hydrogen atom ([H]), 4.133
C-C: [CH2]CNCC=O + phenyl radical ([c]1ccccc1), 4.468
C-H: O=CCNCCc1[c]cccc1 + hydrogen atom ([H]), 4.873
C-H: O=CCNCCc1c[c]ccc1 + hydrogen atom ([H]), 4.877
C-H: O=CCNCCc1cc[c]cc1 + hydrogen atom ([H]), 4.882

O=CCNCCl:

C-C: formyl radical ([CH]=O) + [CH2]NCCl, 3.369
C-H: O=C[CH]NCCl + hydrogen atom ([H]), 3.388
C-N: [CH2]C=O + [NH]CCl, 3.462
C-Cl: [CH2]NCC=O + chlorine atom ([Cl]), 3.537
C-N: [NH]CC=O + [CH2]Cl, 3.749
C-H: O=[C]CNCCl + hydrogen atom ([H]), 3.941
C-H: O=CCN[CH]Cl + hydrogen atom ([H]), 4.242
N-H: O=CC[N]CCl + hydrogen atom ([H]), 4.362

O=CCNCF:

C-H: O=C[CH]NCF + hydrogen atom ([H]), 3.364
C-C: formyl radical ([CH]=O) + [CH2]NCF, 3.368
C-N: [CH2]C=O + [NH]CF, 3.418
C-H: O=[C]CNCF + hydrogen atom ([H]), 3.916
C-N: [NH]CC=O + [CH2]F, 3.994
C-H: O=CCN[CH]F + hydrogen atom ([H]), 4.270
N-H: O=CC[N]CF + hydrogen atom ([H]), 4.390
C-F: [CH2]NCC=O + fluorine atom ([F]), 4.858

O=CCNC[N+](=O)[O-]:

C-N: [CH2]NCC=O + O=[N+][O-], 2.490
C-C: formyl radical ([CH]=O) + [CH2]NC[N+](=O)[O-], 3.368
C-N: [CH2]C=O + [NH]C[N+](=O)[O-], 3.401
C-H: O=C[CH]NC[N+](=O)[O-] + hydrogen atom ([H]), 3.426
C-H: O=CCN[CH][N+](=O)[O-] + hydrogen atom ([H]), 3.700
C-N: [NH]CC=O + [CH2][N+](=O)[O-], 3.785
C-H: O=[C]CNC[N+](=O)[O-] + hydrogen atom ([H]), 3.945
N-H: O=CC[N]C[N+](=O)[O-] + hydrogen atom ([H]), 4.487

O=[N+]([O-])CNCC(F)(F)F:

C-N: O=[N+][O-] + [CH2]NCC(F)(F)F, 2.485
C-H: O=[N+]([O-])[CH]NCC(F)(F)F + hydrogen atom ([H]), 3.717
C-N: [NH]C[N+](=O)[O-] + [CH2]C(F)(F)F, 3.744
C-N: [CH2][N+](=O)[O-] + [NH]CC(F)(F)F, 3.797
C-C: [CH2]NC[N+](=O)[O-] + F[C](F)F, 4.042
C-H: O=[N+]([O-])CN[CH]C(F)(F)F + hydrogen atom ([H]), 4.113
N-H: O=[N+]([O-])C[N]CC(F)(F)F + hydrogen atom ([H]), 4.466
C-F: O=[N+]([O-])CNC[C](F)F + fluorine atom ([F]), 5.539

O=[N+]([O-])CNCC1CC1:

C-N: O=[N+][O-] + [CH2]NCC1CC1, 2.548
C-N: [NH]C[N+](=O)[O-] + [CH2]C1CC1, 3.659
C-H: O=[N+]([O-])[CH]NCC1CC1 + hydrogen atom ([H]), 3.663
C-N: [CH2][N+](=O)[O-] + [NH]CC1CC1, 3.836
C-H: O=[N+]([O-])CN[CH]C1CC1 + hydrogen atom ([H]), 4.052
C-C: [CH2]NC[N+](=O)[O-] + [CH]1CC1, 4.099
N-H: O=[N+]([O-])C[N]CC1CC1 + hydrogen atom ([H]), 4.430
C-H: O=[N+]([O-])CNC[C]1CC1 + hydrogen atom ([H]), 4.669
C-H: O=[N+]([O-])CNCC1[CH]C1 + hydrogen atom ([H]), 4.737

O=[N+]([O-])CNCF:

C-N: O=[N+][O-] + [CH2]NCF, 2.466
C-H: O=[N+]([O-])[CH]NCF + hydrogen atom ([H]), 3.749
C-N: [CH2][N+](=O)[O-] + [NH]CF, 3.801
C-N: [NH]C[N+](=O)[O-] + [CH2]F, 3.993
C-H: O=[N+]([O-])CN[CH]F + hydrogen atom ([H]), 4.303
N-H: O=[N+]([O-])C[N]CF + hydrogen atom ([H]), 4.512
C-F: [CH2]NC[N+](=O)[O-] + fluorine atom ([F]), 4.835

O=[N+]([O-])CNC[N+](=O)[O-]:

C-N: O=[N+][O-] + [CH2]NC[N+](=O)[O-], 2.375
C-N: [CH2][N+](=O)[O-] + [NH]C[N+](=O)[O-], 3.692
C-H: O=[N+]([O-])[CH]NC[N+](=O)[O-] + hydrogen atom ([H]), 3.752
N-H: O=[N+]([O-])C[N]C[N+](=O)[O-] + hydrogen atom ([H]), 4.593